**Tautomers, calculated (gas phase, 298.15 K, from a machine-learned potential, ±0.4 kcal/mol)**

tautomer A: tautomer B | ΔH (A to B) (kcal/mol) | ΔG (A to B) (kcal/mol)
- CC=C1CC(S)=CC=N1: CCc1cc(S)ccn1 | -26.7 | -26.7
- CC=C1C=C(S)CC=N1: CCc1cc(S)ccn1 | -24.4 | -24.1
- CC=C1C=C(S)C=CN1: CCc1cc(S)ccn1 | -21.2 | -20.7
- CCc1cc(=S)cc[nH]1: CCc1cc(S)ccn1 | -6.3 | -6.7
- COC(O)=C1C=Nc2ccccc21: COC(=O)c1c[nH]c2ccccc12 | -30.0 | -29.6
- COC(=O)C1C=Nc2ccccc21: COC(=O)c1c[nH]c2ccccc12 | -16.2 | -16.0